## Conformers of NC(=O)[C@]12CC[C@@H](C#Cc3nnno3)C[C@@H]1NNC2, computed (isolated molecules, atoms numbered as in the SMILES, hydrogens last, machine-learned potential, ±0.4 kJ/mol)

conformer	shape	ΔE (kJ/mol)
1	H20-N1-C2-O3 -8°; N1-C2-C4-C5 -169°; C2 on C4 axial; C19 on C4 equatorial; C8 on C7 axial; N17 on C16 equatorial	0.0
2	H20-N1-C2-O3 168°; N1-C2-C4-C5 -54°; C2 on C4 axial; C19 on C4 equatorial; C8 on C7 axial; N17 on C16 equatorial; hydrogen bond N17-H···O3 2.27 Å	9.9
3	H20-N1-C2-O3 -5°; N1-C2-C4-C5 -164°	13.6
4	H20-N1-C2-O3 173°; N1-C2-C4-C5 158°	17.6
5	H20-N1-C2-O3 4°; N1-C2-C4-C5 159°	17.6